**Computed enthalpies of isomers (gas phase, 298.15 K)**

C10H18S2 (±0.9 kJ/mol)

isomer                      relative enthalpy (kJ/mol)
C1CSCC[C@@H]2SCCC[C@H]2C1   0.0
C1CSCC[C@@H]2SCCC[C@@H]2C1  3.7

C5H2F3N5 (±2 kJ/mol)

isomer                    relative enthalpy (kJ/mol)
FC(F)(F)c1cc2nn[nH]c2nn1  58.1
FC(F)(F)n1nnc2ncncc21     0.0

C10H17N3O3S (±1.1 kJ/mol)

isomer                                            relative enthalpy (kJ/mol)
CC(=O)N[C@@H]1CO[C@H](C(N)=O)[C@@H]2SCNC[C@H]21   32.6
CC(=O)N[C@@H]1CO[C@@H](C(N)=O)[C@H]2SCNC[C@@H]21  25.4
CC(=O)N[C@@H]1CO[C@@H](C(N)=O)[C@H]2SCNC[C@H]21   0.0
CC(=O)N[C@@H]1CO[C@@H](C(N)=O)[C@@H]2SCNC[C@H]21  14.3

C6H8ClNO2 (±1.9 kJ/mol)

isomer                  relative enthalpy (kJ/mol)
CC(=O)/C=N/C(=O)CCCl    41.0
COC(=O)[C@@H](Cl)CCC#N  0.0
N#C[C@@H](O)CC(=O)CCCl  37.9

C11H15N3O5S2 (±1.3 kJ/mol)

isomer                                                relative enthalpy (kJ/mol)
CCO[C@@]1(C(=O)Oc2ccncn2)C[C@@H](S)[C@H]1S(N)(=O)=O   12.6
CCO[C@@]1(C(=O)Oc2ccncn2)C[C@H](S)[C@@H]1S(N)(=O)=O   10.8
CCO[C@@]1(C(=O)Oc2ccncn2)C[C@@H](S)[C@@H]1S(N)(=O)=O  0.0
CCO[C@@]1(C(=O)Oc2ccncn2)C[C@H](S)[C@H]1S(N)(=O)=O    13.4

C5H11BrN2O3S (±0.9 kJ/mol)

isomer                            relative enthalpy (kJ/mol)
CS(=O)(=O)[C@@]1(NO)CNC[C@@H]1Br  0.0
CS(=O)(=O)[C@@]1(NO)CNC[C@H]1Br   15.5